Calculated reaction enthalpies from bond strengths (gas phase, 298.15 K, bond dissociation enthalpies in kcal/mol, ±0.5 kcal/mol):

C=CCN=C=O + chlorine (ClCl) -> vinyl chloride (C=CCl) + O=C=NCCl
Broken: C-C in C=CCN=C=O 93.1, Cl-Cl in chlorine (ClCl) 57.8
Formed: C-Cl in vinyl chloride (C=CCl) 94.6, C-Cl in O=C=NCCl 76.3
ΔH = 150.9 - 170.9 = -20.0 kcal/mol